# Enthalpies of isomers, computed (gas phase, 298.15 K)

## C10H7F2NO3 (±3 kJ/mol)

isomer,relative enthalpy (kJ/mol)
C#Cc1cc(OC)c([N+](=O)[O-])c(C(F)F)c1,166.3
O=C=C(CC(F)F)c1ccc([N+](=O)[O-])cc1,0.0

## C13H19N5O3S2 (±1.4 kJ/mol)

isomer,relative enthalpy (kJ/mol)
CS[C@H]1[C@@H](C(N)=O)NCC[C@H]1SCC(=O)Nc1nnccc1O,6.1
CS[C@@H]1[C@@H](C(N)=O)NCC[C@H]1SCC(=O)Nc1nnccc1O,5.0
CS[C@@H]1[C@H](SCC(=O)Nc2nnccc2O)CCN[C@H]1C(N)=O,0.0
CS[C@@H]1[C@@H](SCC(=O)Nc2nnccc2O)CCN[C@@H]1C(N)=O,0.8

## C10H18 (±0.8 kJ/mol)

isomer,relative enthalpy (kJ/mol)
C=C[C@H]1CC[C@H](CC)CC1,0.0
C=C[C@H]1CC[C@@H](CC)CC1,7.3

## C7H10O2 (±0.8 kJ/mol)

isomer,relative enthalpy (kJ/mol)
C#C[C@@H]1CO[C@H](OC)C1,1.2
C#C[C@@H]1CO[C@@H](OC)C1,0.0